**Isomers of C6H9ClFN, computed (isolated molecules, 298.15 K, ±0.8 kJ/mol)**

| isomer | ΔH relative to the lowest isomer listed (kJ/mol) |
| --- | --- |
| C=C[C@@H](Cl)N/C=C\CF | 4 |
| C=C[C@@H](Cl)N/C=C/CF | 0 |